Reaction energies (calculated, isolated molecules, 298.15 K, machine-learned potential, ±0.5 kcal/mol)

reaction: type | reaction enthalpy (kcal/mol)
- C#CC(C)CCCl + C (methane) -> C#CCCCCl + CC (ethane): exchange of groups with methane | 4.0
- N#CCCOB(O)O + O (water) -> NC(=O)CCOB(O)O: addition of water to the C≡N bond | -17.3
- C=C(C)C(C)=CC + O (water) -> CC=C(C)C(C)CO: addition of water to the C=C bond | -5.0
- NS(=O)(=O)c1nnco1 + O[N+](=O)[O-] (nitric acid) -> NS(=O)(=O)c1nnc([N+](=O)[O-])o1 + O (water): nitration of the aromatic ring with nitric acid | -13.1